Conformers (computed, isolated molecules, atoms numbered as in the SMILES, hydrogens last, from a machine-learned potential, ±0.1 kcal/mol):

CC(C)(CS(N)(=O)=O)[C@@H](c1c(N)cc([N+](=O)[O-])cc1Br)C(F)(F)F:

| conformer | shape | ΔE (kcal/mol) |
| --- | --- | --- |
| 1 | C1-C2-C4-S5 161°; C2-C4-S5-N6 165°; C4-S5-N6-H33 -109°; C1-C2-C9-C10 -64°; C2-C9-C10-C11 79° | 0.00 |
| 2 | C1-C2-C4-S5 46°; C2-C4-S5-N6 164°; C4-S5-N6-H33 -108°; C1-C2-C9-C10 57°; C2-C9-C10-C11 80° | 0.56 |
| 3 | C1-C2-C4-S5 -46°; C2-C4-S5-N6 -171°; C4-S5-N6-H33 114°; C1-C2-C9-C10 -61°; C2-C9-C10-C11 79° | 0.71 |
| 4 | C1-C2-C4-S5 64°; C2-C4-S5-N6 -179°; C4-S5-N6-H33 -119°; C1-C2-C9-C10 59°; C2-C9-C10-C11 80° | 0.71 |
| 5 | C1-C2-C4-S5 46°; C2-C4-S5-N6 156°; C4-S5-N6-H33 -67°; C1-C2-C9-C10 45°; C2-C9-C10-C11 -97°; hydrogen bond N12-H···O8 2.11 Å | 1.86 |

NS(=O)(=O)[C@@H](Cc1nnco1)CN1CS[C@@H]2NCO[C@@]23CCC[C@H]13:

| conformer | shape | ΔE (kcal/mol) |
| --- | --- | --- |
| 1 | H25-N1-S2-O3 -170°; N1-S2-C5-C6 161°; S2-C5-C6-C7 -163°; C5-C6-C7-N8 6°; S2-C5-C12-N13 64°; C12 on N13 equatorial; N17 on C16 equatorial; O19 on C20 axial; C21 on C20 equatorial; C23 on C24 equatorial; hydrogen bond N1-H···O19 2.16 Å | 0.00 |
| 2 | H25-N1-S2-O3 -21°; N1-S2-C5-C6 -46°; S2-C5-C6-C7 -46°; C5-C6-C7-N8 105°; S2-C5-C12-N13 179°; C12 on N13 axial; N17 on C16 equatorial; O19 on C20 axial; C21 on C20 equatorial; C23 on C24 equatorial | 0.21 |
| 3 | H25-N1-S2-O3 18°; N1-S2-C5-C6 65°; S2-C5-C6-C7 -70°; C5-C6-C7-N8 114°; S2-C5-C12-N13 -180° | 1.44 |
| 4 | H25-N1-S2-O3 3°; N1-S2-C5-C6 167°; S2-C5-C6-C7 -85°; C5-C6-C7-N8 -36°; S2-C5-C12-N13 175°; C12 on N13 axial; N17 on C16 equatorial; O19 on C20 axial; C21 on C20 equatorial; C23 on C24 equatorial | 2.27 |
| 5 | H25-N1-S2-O3 -131°; N1-S2-C5-C6 173°; S2-C5-C6-C7 -70°; C5-C6-C7-N8 138°; S2-C5-C12-N13 168°; C12 on N13 axial; N17 on C16 equatorial; O19 on C20 axial; C21 on C20 equatorial; C23 on C24 equatorial | 2.35 |

NS(=O)(=O)[C@@H](Cc1nnco1)CN1CS[C@H]2NCO[C@]23CCC[C@@H]13:

| conformer | shape | ΔE (kcal/mol) |
| --- | --- | --- |
| 1 | H25-N1-S2-O3 136°; N1-S2-C5-C6 -69°; S2-C5-C6-C7 -175°; C5-C6-C7-N8 -113°; S2-C5-C12-N13 161°; C12 on N13 axial; N17 on C16 equatorial; O19 on C20 axial; C21 on C20 equatorial; C23 on C24 equatorial | 0.00 |
| 2 | H25-N1-S2-O3 108°; N1-S2-C5-C6 -46°; S2-C5-C6-C7 -46°; C5-C6-C7-N8 104°; S2-C5-C12-N13 179° | 0.14 |
| 3 | H25-N1-S2-O3 167°; N1-S2-C5-C6 160°; S2-C5-C6-C7 64°; C5-C6-C7-N8 83°; S2-C5-C12-N13 52°; C12 on N13 equatorial; N17 on C16 equatorial; O19 on C20 axial; C21 on C20 equatorial; C23 on C24 equatorial; hydrogen bond N1-H···N13 2.21 Å; hydrogen bond N1-H···O19 2.26 Å | 0.19 |
| 4 | H25-N1-S2-O3 -17°; N1-S2-C5-C6 -74°; S2-C5-C6-C7 69°; C5-C6-C7-N8 -93°; S2-C5-C12-N13 161°; C12 on N13 axial; N17 on C16 equatorial; O19 on C20 axial; C21 on C20 equatorial; C23 on C24 equatorial | 1.17 |
| 5 | H25-N1-S2-O3 -138°; N1-S2-C5-C6 64°; S2-C5-C6-C7 -164°; C5-C6-C7-N8 49°; S2-C5-C12-N13 -175° | 1.27 |

C#CCSC(=O)COC:

| conformer | shape | ΔE (kcal/mol) |
| --- | --- | --- |
| 1 | C2-C3-S4-C5 -178°; C3-S4-C5-O6 0°; S4-C5-C7-O8 -16°; C5-C7-O8-C9 -85° | 0.00 |
| 2 | C2-C3-S4-C5 180°; C3-S4-C5-O6 0°; S4-C5-C7-O8 6°; C5-C7-O8-C9 -176° | 0.49 |
| 3 | C2-C3-S4-C5 82°; C3-S4-C5-O6 4°; S4-C5-C7-O8 -175°; C5-C7-O8-C9 -76° | 1.62 |
| 4 | C2-C3-S4-C5 -178°; C3-S4-C5-O6 -1°; S4-C5-C7-O8 179°; C5-C7-O8-C9 -75° | 1.67 |
| 5 | C2-C3-S4-C5 -179°; C3-S4-C5-O6 0°; S4-C5-C7-O8 180°; C5-C7-O8-C9 180° | 3.37 |

NNc1[nH]nc(CC[C@@H]2C[C@@H](Cl)[C@H]3CO[C@H]3C2)c1C(F)(F)F:

| conformer | shape | ΔE (kcal/mol) |
| --- | --- | --- |
| 1 | H23-N1-N2-C3 -96°; N1-N2-C3-N4 -22°; N5-C6-C7-C8 -113°; C6-C7-C8-C9 54°; C7-C8-C9-C10 -178° | 0.00 |
| 2 | H23-N1-N2-C3 -145°; N1-N2-C3-N4 22°; N5-C6-C7-C8 38°; C6-C7-C8-C9 62°; C7-C8-C9-C10 -177° | 0.95 |
| 3 | H23-N1-N2-C3 -146°; N1-N2-C3-N4 22°; N5-C6-C7-C8 108°; C6-C7-C8-C9 177°; C7-C8-C9-C10 -65° | 1.22 |
| 4 | H23-N1-N2-C3 96°; N1-N2-C3-N4 22°; N5-C6-C7-C8 118°; C6-C7-C8-C9 -71°; C7-C8-C9-C10 -169° | 1.25 |
| 5 | H23-N1-N2-C3 146°; N1-N2-C3-N4 -23°; N5-C6-C7-C8 -12°; C6-C7-C8-C9 174°; C7-C8-C9-C10 -177° | 1.58 |

NNc1[nH]nc(CC[C@@H]2C[C@H](Cl)[C@@H]3CO[C@@H]3C2)c1C(F)(F)F:

| conformer | shape | ΔE (kcal/mol) |
| --- | --- | --- |
| 1 | H23-N1-N2-C3 -96°; N1-N2-C3-N4 -21°; N5-C6-C7-C8 -111°; C6-C7-C8-C9 52°; C7-C8-C9-C10 -178° | 0.00 |
| 2 | H23-N1-N2-C3 -145°; N1-N2-C3-N4 21°; N5-C6-C7-C8 72°; C6-C7-C8-C9 65°; C7-C8-C9-C10 -170° | 0.71 |
| 3 | H23-N1-N2-C3 146°; N1-N2-C3-N4 -23°; N5-C6-C7-C8 93°; C6-C7-C8-C9 -58°; C7-C8-C9-C10 -152° | 1.50 |
| 4 | H23-N1-N2-C3 96°; N1-N2-C3-N4 23°; N5-C6-C7-C8 55°; C6-C7-C8-C9 72°; C7-C8-C9-C10 -68° | 1.70 |
| 5 | H23-N1-N2-C3 95°; N1-N2-C3-N4 24°; N5-C6-C7-C8 7°; C6-C7-C8-C9 175°; C7-C8-C9-C10 64° | 2.17 |